**Tautomeric equilibria, computed (gas phase, 298.15 K, ±0.5 kcal/mol)**

tautomer A                        tautomer B                        ΔH (A to B) (kcal/mol)  ΔG (A to B) (kcal/mol)
C=C(O)Nc1ncccc1[N+](=O)[O-]       CC(=O)Nc1ncccc1[N+](=O)[O-]       -15.6                   -16.1
CC(=O)N=c1[nH]cccc1[N+](=O)[O-]   CC(=O)Nc1ncccc1[N+](=O)[O-]       -9.9                    -9.4
CC(O)=Nc1ncccc1[N+](=O)[O-]       CC(=O)Nc1ncccc1[N+](=O)[O-]       -6.7                    -6.4
C=C(O)N=c1[nH]cccc1[N+](=O)[O-]   CC(=O)Nc1ncccc1[N+](=O)[O-]       -34.4                   -34.3
C=C(O)NCOC(O)=C[N+](=O)[O-]       CC(=O)NCOC(=O)C[N+](=O)[O-]       -33.2                   -34.7
C=C(O)NCOC(O)=C=[N+]([O-])O       CC(=O)NCOC(=O)C[N+](=O)[O-]       -87.3                   -87.3
CC(O)=NCOC(=O)C=[N+]([O-])O       CC(=O)NCOC(=O)C[N+](=O)[O-]       -22.8                   -23.1
CC(O)=NCOC(=O)C[N+](=O)[O-]       CC(=O)NCOC(=O)C[N+](=O)[O-]       -13.5                   -14.1
NCC(C=[N+]([O-])O)CC[N+](=O)[O-]  NCC(CC[N+](=O)[O-])C[N+](=O)[O-]  -13.1                   -12.1
NCC(C=[N+]([O-])O)CC=[N+]([O-])O  NCC(CC[N+](=O)[O-])C[N+](=O)[O-]  -24.7                   -23.6
NCC(CC=[N+]([O-])O)C[N+](=O)[O-]  NCC(CC[N+](=O)[O-])C[N+](=O)[O-]  -11.1                   -11.3
O=CC1C=CCC(=S)C1N=O               O=Cc1cccc(S)c1NO                  -44.2                   -42.4
O=CC1CC=CC(=S)C1N=O               O=Cc1cccc(S)c1NO                  -38.4                   -37.0
OC=C1C=CCC(=S)C1=NO               O=Cc1cccc(S)c1NO                  -24.6                   -24.4
O=CC1C=CCC(=S)C1=NO               O=Cc1cccc(S)c1NO                  -27.6                   -26.6
C=CC(=CO)N=CC                     C=CNC(C=C)C=O                     4.0                     4.3
C=CNC(C=C)=CO                     C=CNC(C=C)C=O                     -0.8                    -0.7
C=CC(C=O)N=CC                     C=CNC(C=C)C=O                     3.3                     4.6